Computed reaction enthalpies from bond strengths (isolated molecules, 298.15 K, bond dissociation enthalpies in kJ/mol, ±3 kJ/mol):

Cc1cc(S(C)(=O)=O)ccc1CN + CCl (chloromethane) -> CCc1ccc(S(C)(=O)=O)cc1C + NCl; broken C-N in Cc1cc(S(C)(=O)=O)ccc1CN 304, C-Cl in CCl (chloromethane) 350; formed C-C in CCc1ccc(S(C)(=O)=O)cc1C 323, N-Cl in NCl 256; ΔH 654 - 579 = 75 kJ/mol